Heats of reaction, computed (gas phase, 298.15 K, ±0.02 eV):

reaction: heat of reaction (eV); Gibbs energy of reaction (eV)
- C=CC(CN(C)CCl)N=O + Cl → C=CC(CN(C)C)N=O + ClCl: 1.437; 1.404
- CC(Br)C(CN(C)C)N=O → C=CC(CN(C)C)N=O + Br: 0.803; 0.312
- CCC(CN(C)C)N=O → C=CC(CN(C)C)N=O + [H][H]: 1.359; 0.979
- C=CC(C)N=O + CN(C)C → C=CC(CN(C)C)N=O + C: -0.131; -0.067
- CC(Cl)CCC(Br)N=O → C=CCCC(Br)N=O + Cl: 0.772; 0.287
- O=NC(Br)CCCCO → C=CCCC(Br)N=O + O: 0.321; -0.149
- CCCCC(Br)N=O → C=CCCC(Br)N=O + [H][H]: 1.300; 0.942
- CC(Br)CCC(Br)N=O → C=CCCC(Br)N=O + Br: 0.817; 0.334
- CC(O)CCCN=O → C=CCCCN=O + O: 0.506; 0.034
- C=CCCC + CN=O → C=CCCCN=O + C: -0.165; -0.077
- CC(Br)CCCN=O → C=CCCCN=O + Br: 0.863; 0.388
- O=NCCCCCO → C=CCCCN=O + O: 0.351; -0.113
- CC#CC(C)(Cl)N=O + Cl → CC#CC(C)N=O + ClCl: 1.193; 1.158
- C#CC + CC(C)N=O → CC#CC(C)N=O + C: -0.130; -0.122
- CC=CC(C)N=O → CC#CC(C)N=O + [H][H]: 1.761; 1.340
- CC#CC(CCl)N=O + Cl → CC#CC(C)N=O + ClCl: 1.149; 1.130
- CC#CC + CCN=O → CC#CCCN=O + C: -0.061; -0.024
- CC#CC(Cl)CN=O + Cl → CC#CCCN=O + ClCl: 1.111; 1.100
- CC=CCCN=O → CC#CCCN=O + [H][H]: 1.671; 1.255
- CC#CCC(Cl)N=O + Cl → CC#CCCN=O + ClCl: 1.204; 1.173
- CC(=NO)C(C)N=O + O → CC(=O)C(C)N=O + NO: 0.513; 0.449
- CC(N=O)C(C)(O)O → CC(=O)C(C)N=O + O: 0.334; -0.210
- CN=C(C)C(C)N=O + O → CC(=O)C(C)N=O + CN: 0.070; 0.022
- CC(N=O)C(=O)CCl + Cl → CC(=O)C(C)N=O + ClCl: 1.031; 1.001